Computed bonds broken and formed (isolated molecules, 298.15 K, bond dissociation enthalpies in kcal/mol, ±0.5 kcal/mol):

CN(C)CC(=O)CON=O + CCl -> C + CN(C)CC(=O)C(Cl)ON=O: ΔH -3.3 kcal/mol
  broken: H-C in CN(C)CC(=O)CON=O 88.4, C-Cl in CCl 83.6
  formed: H-C in C 104.7, C-Cl in CN(C)CC(=O)C(Cl)ON=O 70.6